Computed proton affinities (gas phase, 298.15 K, from a machine-learned potential, ±0.5 kcal/mol)

OB(O)C(O)(O)CBr

ion formed,atom,proton affinity (kcal/mol)
OB([OH2+])C(O)(O)CBr,O,181.7

OB(O)CC(O)(O)S

ion formed,atom,proton affinity (kcal/mol)
OB([OH2+])CC(O)(O)S,O,194.9

OC(O)(Br)CCCl

ion formed,atom,proton affinity (kcal/mol)
OC([OH2+])(Br)CCCl,O,182.9

OC(O)(CCl)C(F)F

ion formed,atom,proton affinity (kcal/mol)
OC([OH2+])(CCl)C(F)F,O,177.9

OC(O)(CF)CS

ion formed,atom,proton affinity (kcal/mol)
OC(O)(CF)C[SH2+],S,191.2
OC([OH2+])(CF)CS,O,186.2